**Geometry (computed, isolated molecules, Å, at the energy minimum)**

COc1nc[nH]c1[C@@H](C)O[C@@H](Sc1nnon1)C(=O)c1nnon1, C10H10N8O5S

34
COc1nc[nH]c1[C@@H](C)O[C@@H](Sc1nnon1)C(=O)c1nnon1
H 2.3371 -1.0290 -3.2834
C -0.0932 1.1782 -1.1051
H -0.8933 3.6011 0.0284
O -2.6503 -0.2905 -0.0788
N 1.3234 0.1609 3.3131
N -0.2066 -0.1831 -2.9173
H 0.3418 -0.5191 1.1677
N -1.8944 -2.8118 -1.2106
C 0.1058 -0.2396 3.8397
N -1.2054 1.4885 -1.8637
C 0.1148 3.2734 0.2795
H -2.0198 0.6603 -3.6511
C -1.6036 -0.7783 0.2647
H 0.8152 3.7214 -0.4223
H 0.3434 3.6205 1.2843
H -1.9481 2.1045 -1.5851
N 2.0920 0.3640 4.2859
S -1.2981 -0.6556 2.9025
N -0.0870 -2.7248 0.0749
N -1.2632 -3.8575 -1.4543
C 0.2204 1.7665 0.2193
N 0.1320 -0.2765 5.1393
O -0.0906 -3.8524 -0.6510
C -1.2378 0.6419 -2.9130
C 0.4969 0.1449 -1.7988
O 1.6193 -0.4834 -1.4133
O -0.6909 1.2678 1.2292
C -0.6691 -0.1212 1.2893
H 2.9919 -1.8823 -1.8576
C 2.0997 -1.4757 -2.3203
C -1.1747 -2.0997 -0.2669
O 1.4039 0.1036 5.4515
H 1.3597 -2.2593 -2.4679
H 1.2288 1.4420 0.4912

Rotational constants (GHz): 0.340, 0.184, 0.157

COc1nc[nH]c1[C@@H](C)O[C@H](Sc1nnon1)C(=O)c1nnon1, C10H10N8O5S

34
COc1nc[nH]c1[C@@H](C)O[C@H](Sc1nnon1)C(=O)c1nnon1
O -1.2578 -2.2423 3.2587
N -2.4962 0.3961 -1.1380
C 1.4535 2.2434 2.1123
H 0.2823 0.3040 0.8004
H 2.9335 0.1816 -2.8169
H -0.2562 2.3878 -2.1794
C 1.3166 -0.0395 0.7168
O 0.9174 4.2052 2.6301
N -0.5370 -1.3646 2.5438
O 2.0956 -2.2915 0.3671
H 1.9278 1.6251 -2.7509
H 1.1841 -1.1506 -1.7124
S 2.2435 0.6949 2.0872
C -1.3643 -0.3546 -1.1218
C -0.2707 0.3412 -1.5769
N 1.7409 3.1741 2.9743
N -0.7567 -3.5400 3.0005
O -1.3106 -1.6260 -0.6724
H -2.7403 2.4257 -1.7394
C 1.3407 -1.5543 0.9424
C 0.3353 -2.0868 1.9051
H 1.4333 0.2513 -3.7593
C 1.9066 0.5376 -2.8223
C -2.5509 -2.1466 -0.1945
H -2.9286 -1.5427 0.6289
H -3.2921 -2.1630 -0.9902
H -2.3330 -3.1567 0.1385
N 0.1540 3.8250 1.5477
C 1.1533 -0.0606 -1.6560
N 0.1902 -3.4306 2.1948
C -2.1030 1.5717 -1.5947
O 1.9045 0.3435 -0.4783
N -0.7838 1.5911 -1.8727
N 0.4681 2.6511 1.2275

Rotational constants (GHz): 0.268, 0.215, 0.170

COc1nc[nH]n1, C3H5N3O

12
COc1nc[nH]n1
O -0.6410 0.8821 -1.0644
N 0.6117 -0.1655 0.6127
N 0.4188 -1.3794 1.1975
H -0.0264 2.6846 -1.7068
H -1.0045 -2.9486 0.9893
C 0.2911 1.9561 -0.9700
C -0.3985 -0.1318 -0.2399
H 0.2736 2.3906 0.0278
N -1.2124 -1.2175 -0.2442
H 1.0481 -1.6991 1.9091
C -0.6591 -1.9788 0.6771
H 1.2986 1.6073 -1.1881

Rotational constants (GHz): 7.973, 2.233, 1.764

COc1ncc(Br)nc1C(N)=O, C6H6BrN3O2

18
COc1ncc(Br)nc1C(N)=O
C 0.2026 0.6869 1.9845
C -0.2854 -2.9435 -0.3450
Br 0.1652 3.3620 -2.4274
N -0.1131 -0.6291 -1.5555
H 0.1904 2.7272 1.8061
C 0.0928 0.6017 0.4827
H -0.3474 -3.7452 0.3812
O 0.3026 -0.2931 2.6939
N 0.1483 1.7518 -0.1820
C 0.0811 1.7227 -1.4999
H 0.5725 -3.0815 -0.9987
N 0.1732 1.9579 2.4499
H -1.1892 -2.8973 -0.9474
C -0.0513 -0.6140 -0.2306
C -0.0440 0.5346 -2.1999
H 0.3290 2.0984 3.4300
H -0.0907 0.5162 -3.2792
O -0.1367 -1.7557 0.4372

Rotational constants (GHz): 1.159, 0.398, 0.297

COc1ncc(C(=O)Nc2nnns2)nn1, C6H5N7O2S

21
COc1ncc(C(=O)Nc2nnns2)nn1
C -1.4102 -2.4285 2.1183
C 0.0558 -0.6242 1.5424
C 0.4540 0.2859 0.4363
H -1.3045 -1.5057 0.2823
N -2.3504 -3.2742 1.7796
O 0.5660 -0.5723 2.6457
N -0.9235 -1.5158 1.2186
H 0.9607 1.4976 -4.1328
N 1.7939 2.0563 -0.3592
O 1.4723 2.6615 -2.4873
H 1.2308 3.2452 -4.3912
C 0.7944 2.4970 -3.7410
H -0.2721 2.6629 -3.6192
N 0.1696 0.9455 -1.7321
N -0.1615 0.1485 -0.7251
N -2.0189 -3.8646 3.9067
C 1.1217 1.8540 -1.5057
S -0.9074 -2.6109 3.7344
N -2.6674 -4.0740 2.8284
C 1.4493 1.2560 0.6234
H 1.9476 1.3597 1.5777

Rotational constants (GHz): 1.840, 0.194, 0.176

COc1ncc(C(=O)O[C@@H]2[C@@H](O)C[C@@H]2F)nn1, C9H10FN3O4

27
COc1ncc(C(=O)O[C@@H]2[C@@H](O)C[C@@H]2F)nn1
C 2.1715 1.3177 0.3417
H 2.8155 1.2474 -0.5355
H 4.4106 2.1987 1.3824
H -4.2181 -3.0770 -2.7445
C 2.3106 2.6789 1.0292
H 3.3658 -1.0279 0.8471
N -1.0659 -1.8491 -0.9579
H -5.8424 -2.8170 -2.0455
C -3.2308 -1.1707 -1.1790
C -1.7665 0.3818 -0.5315
C 3.4437 2.0684 1.8640
H 2.4934 3.5601 0.4222
C 2.8729 0.6729 1.5490
O 1.5222 -1.1704 -0.2209
C -4.7762 -2.8053 -1.8531
F 1.2069 2.9286 1.8236
O 0.8367 0.9614 0.0048
O 3.8251 -0.3143 1.3042
O -4.4877 -1.4532 -1.4734
H -4.5196 -3.4881 -1.0481
C -0.7743 -0.6074 -0.5971
H -1.5283 1.3938 -0.2352
H 2.1341 0.3714 2.2964
N -3.0189 0.1043 -0.8250
H 3.4881 2.3808 2.9020
C 0.6528 -0.3399 -0.2608
N -2.3213 -2.1459 -1.2590

Rotational constants (GHz): 1.337, 0.203, 0.181